Bond dissociation enthalpy by substituent, calculated (gas phase, 298.15 K, ±0.6 kcal/mol):

substituent     molecule                           product                                     bond dissociation enthalpy (kcal/mol)
methylthio      CSCC(=N)B(O)O                      CS[CH]C(=N)B(O)O + [H]                      81.8
4-aminophenyl   N=C(Cc1ccc(N)cc1)B(O)O             N=C([CH]c1ccc(N)cc1)B(O)O + [H]             83.3
4-nitrophenyl   N=C(Cc1ccc([N+](=O)[O-])cc1)B(O)O  N=C([CH]c1ccc([N+](=O)[O-])cc1)B(O)O + [H]  85.7
fluoromethyl    N=C(CCF)B(O)O                      N=C([CH]CF)B(O)O + [H]                      90.2
fluoro          N=C(CF)B(O)O                       N=C([CH]F)B(O)O + [H]                       90.9
H               CC(=N)B(O)O                        [CH2]C(=N)B(O)O + [H]                       91.3
trimethylsilyl  C[Si](C)(C)CC(=N)B(O)O             C[Si](C)(C)[CH]C(=N)B(O)O + [H]             92.3